## Geometry and vibrations (calculated, gas phase, Å, at the energy minimum)

### C#CC/C(=C/C=C)C(=O)C(C)=O, C10H10O2

Vibrational wavenumbers, cm⁻¹: 36, 56, 66, 89, 116, 127, 159, 210, 232, 246, 309, 325, 334, 381, 394, 453, 535, 582, 631, 642, 662, 666, 698, 774, 900, 930, 936, 944, 965, 998, 1029, 1038, 1070, 1147, 1224, 1245, 1287, 1320, 1327, 1378, 1397, 1461, 1468, 1470, 1474, 1631, 1675, 1728, 1767, 2173, 3054, 3059, 3106, 3129, 3132, 3147, 3173, 3219, 3247, 3460
Zero-point energy: 445.2 kJ/mol
Entropy at 298.15 K (vibrations below 60 cm^-1 counted as 60): 478.4 J/(mol K)
Rotational constants (GHz): 1.357, 0.652, 0.527

22
C#CC/C(=C/C=C)C(=O)C(C)=O C10H10O2
C 0.422 2.429 -2.204
C -0.241 1.465 -1.915
C -1.001 0.282 -1.506
C -0.679 -0.117 -0.083
C -1.668 -0.357 0.802
C -1.547 -0.788 2.182
C -2.633 -0.983 2.942
C 0.757 -0.210 0.283
O 1.195 -0.054 1.406
C 1.756 -0.599 -0.819
C 3.128 -0.011 -0.712
O 1.421 -1.410 -1.653
H 0.987 3.286 -2.477
H -2.068 0.488 -1.585
H -0.767 -0.538 -2.186
H -2.687 -0.246 0.442
H -0.559 -0.941 2.588
H -3.628 -0.819 2.549
H -2.549 -1.306 3.968
H 3.056 1.076 -0.761
H 3.749 -0.387 -1.518
H 3.556 -0.261 0.257

### CC(=O)NC[C@@H](C)N(C)C, C7H16N2O

Vibrational wavenumbers, cm⁻¹: 24, 50, 68, 83, 107, 200, 209, 230, 252, 275, 292, 320, 329, 419, 471, 520, 532, 540, 634, 662, 757, 907, 927, 964, 1002, 1010, 1060, 1072, 1090, 1113, 1125, 1160, 1186, 1198, 1220, 1259, 1290, 1316, 1333, 1394, 1404, 1411, 1419, 1444, 1472, 1482, 1490, 1492, 1498, 1500, 1510, 1520, 1526, 1531, 1543, 1738, 2964, 2974, 3019, 3040, 3044, 3057, 3073, 3081, 3101, 3119, 3120, 3124, 3127, 3144, 3146, 3614
Zero-point energy: 612.1 kJ/mol
Entropy at 298.15 K (vibrations below 60 cm^-1 counted as 60): 462.2 J/(mol K)
Rotational constants (GHz): 2.313, 0.673, 0.591

26
CC(=O)NC[C@@H](C)N(C)C C7H16N2O
C 2.005 3.228 0.672
C 0.710 2.560 1.066
O -0.102 3.104 1.797
N 0.516 1.316 0.569
C -0.693 0.573 0.826
C -0.467 -0.901 0.517
C -1.766 -1.679 0.709
N 0.170 -1.048 -0.798
C 0.749 -2.366 -0.983
C -0.700 -0.716 -1.915
H 2.570 3.445 1.576
H 2.613 2.620 0.006
H 1.774 4.174 0.189
H 1.146 0.914 -0.105
H -0.968 0.696 1.872
H -1.527 0.968 0.237
H 0.271 -1.271 1.234
H -2.103 -1.588 1.741
H -1.632 -2.739 0.495
H -2.557 -1.296 0.066
H 1.330 -2.376 -1.904
H 1.417 -2.592 -0.153
H -0.002 -3.165 -1.053
H -1.117 0.281 -1.787
H -1.528 -1.425 -2.043
H -0.112 -0.719 -2.831

### CC(=O)NC1(CC(=O)n2cc(/C=N\O)cn2)CC1, C11H14N4O3

Vibrational wavenumbers, cm⁻¹: 21, 28, 34, 61, 66, 81, 87, 116, 136, 150, 173, 202, 230, 283, 308, 316, 366, 397, 424, 435, 477, 528, 536, 540, 574, 587, 628, 636, 640, 684, 769, 774, 822, 849, 866, 889, 904, 916, 928, 940, 945, 960, 983, 1007, 1031, 1034, 1053, 1060, 1062, 1069, 1084, 1189, 1191, 1197, 1212, 1285, 1296, 1313, 1336, 1348, 1366, 1398, 1402, 1422, 1432, 1444, 1466, 1470, 1477, 1494, 1514, 1530, 1606, 1698, 1752, 1787, 3055, 3063, 3108, 3130, 3149, 3159, 3166, 3186, 3239, 3243, 3255, 3324, 3618, 3841
Zero-point energy: 663.0 kJ/mol
Entropy at 298.15 K (vibrations below 60 cm^-1 counted as 60): 573.0 J/(mol K)
Rotational constants (GHz): 0.879, 0.183, 0.176

32
CC(=O)NC1(CC(=O)n2cc(/C=N\O)cn2)CC1 C11H14N4O3
C -3.511 1.623 1.901
C -2.058 1.437 2.262
O -1.335 2.367 2.573
N -1.608 0.148 2.203
C -0.210 -0.144 2.306
C 0.624 0.272 1.125
C 0.221 -0.473 -0.119
O -0.687 -1.263 -0.197
N 0.986 -0.189 -1.271
C 0.787 -0.718 -2.511
C 1.746 -0.165 -3.327
C 2.026 -0.343 -4.738
N 1.435 -1.093 -5.592
O 0.386 -1.808 -5.006
C 2.485 0.698 -2.464
N 2.030 0.683 -1.232
C 0.394 -0.049 3.672
C 0.147 -1.397 3.049
H -4.103 0.729 2.087
H -3.909 2.457 2.471
H -3.579 1.871 0.842
H -2.169 -0.524 1.706
H 0.518 1.344 0.944
H 1.685 0.104 1.305
H 0.000 -1.423 -2.693
H 2.843 0.224 -5.163
H 0.048 -2.316 -5.747
H 3.329 1.319 -2.717
H -0.262 0.270 4.465
H 1.411 0.307 3.740
H -0.668 -1.988 3.435
H 0.995 -1.960 2.689